Calculated tautomers (isolated molecules, 298.15 K, machine-learned potential, ±0.03 eV)

tautomer A,tautomer B,ΔH (A to B) (eV),ΔG (A to B) (eV),B at equilibrium (%)
CC(O)=Nc1cccc([N+](=O)[O-])c1N(C)C,CC(=O)Nc1cccc([N+](=O)[O-])c1N(C)C,-0.458,-0.513,>99
C=C(O)Nc1cccc([N+](=O)[O-])c1N(C)C,CC(=O)Nc1cccc([N+](=O)[O-])c1N(C)C,-1.059,-1.085,>99
C=C(O)c1ccncc1C#N,CC(=O)c1ccncc1C#N,-0.411,-0.424,>99